**Calculated bonds broken and formed (isolated molecules, 298.15 K, bond dissociation enthalpies in kcal/mol, ±0.5 kcal/mol)**

O=C(O)N(F)CCO + water, O -> O=C(O)N(O)CCO + hydrogen fluoride, F; broken N-F in O=C(O)N(F)CCO 68.1, O-H in water, O 118.6; formed N-O in O=C(O)N(O)CCO 66.3, F-H in hydrogen fluoride, F 136.3; ΔH 186.7 - 202.6 = -15.9 kcal/mol

CCc1cocc1OC + chlorine, ClCl -> COc1cocc1C(C)Cl + hydrogen chloride, Cl; broken C-H in CCc1cocc1OC 88.3, Cl-Cl in chlorine, ClCl 57.8; formed C-Cl in COc1cocc1C(C)Cl 73.1, H-Cl in hydrogen chloride, Cl 103.0; ΔH 146.1 - 176.1 = -30.0 kcal/mol

Oc1ccc(F)s1 + ammonia, N -> hydroxylamine, NO + 2-fluorothiophene, Fc1cccs1; broken O-C in Oc1ccc(F)s1 110.1, N-H in ammonia, N 107.2; formed O-N in hydroxylamine, NO 63.6, C-H in 2-fluorothiophene, Fc1cccs1 118.0; ΔH 217.3 - 181.6 = 35.7 kcal/mol